Bond dissociation enthalpies, computed (gas phase, 298.15 K, some bonds left out, from a machine-learned potential, ±0.02 eV):

CC=NC(=O)CCC:

| bond | radicals formed | bond dissociation enthalpy (eV) |
| --- | --- | --- |
| C-C | CC=N[C]=O + [CH2]CC | 3.181 |
| C-N | CC=[N] + CCC[C]=O | 3.320 |
| C-C | [CH2]C(=O)N=CC + [CH2]C | 3.646 |
| C-C | [CH2]CC(=O)N=CC + [CH3] | 3.881 |
| C-H | [CH2]C=NC(=O)CCC + [H] | 3.942 |
| C-H | CC=NC(=O)[CH]CC + [H] | 4.009 |
| C-C | [CH3] + [CH]=NC(=O)CCC | 4.023 |
| C-H | C[C]=NC(=O)CCC + [H] | 4.242 |
| C-H | C[CH]CC(=O)N=CC + [H] | 4.303 |
| C-H | [CH2]CCC(=O)N=CC + [H] | 4.402 |

CC=NC(C)=O:

| bond | radicals formed | bond dissociation enthalpy (eV) |
| --- | --- | --- |
| C-C | CC=N[C]=O + [CH3] | 3.198 |
| C-N | CC=[N] + C[C]=O | 3.308 |
| C-H | [CH2]C=NC(C)=O + [H] | 3.940 |
| C-C | [CH3] + [CH]=NC(C)=O | 4.027 |
| C-H | [CH2]C(=O)N=CC + [H] | 4.200 |
| C-H | C[C]=NC(C)=O + [H] | 4.243 |

CCC(=O)N=CC(=O)OC:

| bond | radicals formed | bond dissociation enthalpy (eV) |
| --- | --- | --- |
| C-C | [CH2]C + COC(=O)C=N[C]=O | 2.668 |
| C-N | CC[C]=O + COC(=O)C=[N] | 3.327 |
| C-C | [CH3] + [CH2]C(=O)N=CC(=O)OC | 3.749 |
| C-C | [CH]=NC(=O)CC + CO[C]=O | 3.894 |
| C-O | CCC(=O)N=CC([O])=O + [CH3] | 3.925 |
| C-H | C[CH]C(=O)N=CC(=O)OC + [H] | 4.023 |
| C-H | CCC(=O)N=[C]C(=O)OC + [H] | 4.270 |
| C-H | [CH2]OC(=O)C=NC(=O)CC + [H] | 4.329 |
| C-H | [CH2]CC(=O)N=CC(=O)OC + [H] | 4.429 |